Conformers, computed (isolated molecules, atoms numbered as in the SMILES, hydrogens last, ±0.1 kcal/mol):

N#Cc1cccc(/C=C/CC(=O)O)c1

conformer,shape,ΔE (kcal/mol)
1,C6-C7-C8-C9 17°; C8-C9-C10-C11 131°; C9-C10-C11-O12 14°; C10-C11-O13-H22 -178°,0.00
2,C6-C7-C8-C9 164°; C8-C9-C10-C11 -129°; C9-C10-C11-O12 -14°; C10-C11-O13-H22 178°,0.21
3,C6-C7-C8-C9 -169°; C8-C9-C10-C11 118°; C9-C10-C11-O12 -127°; C10-C11-O13-H22 180°,0.56

N#Cc1cccc(/C=C\c2ccccc2)c1

conformer,shape,ΔE (kcal/mol)
1,C6-C7-C8-C9 -144°; C8-C9-C10-C11 42°,0.00
2,C6-C7-C8-C9 -40°; C8-C9-C10-C11 141°,0.02
3,C6-C7-C8-C9 38°; C8-C9-C10-C11 -142°,0.04

NC(=O)/C=C/c1cccc(-c2ccncc2)c1

conformer,shape,ΔE (kcal/mol)
1,H18-N1-C2-O3 -173°; N1-C2-C4-C5 -179°; C4-C5-C6-C7 -171°; C9-C10-C11-C12 38°,0.00
2,H18-N1-C2-O3 173°; N1-C2-C4-C5 -180°; C4-C5-C6-C7 -6°; C9-C10-C11-C12 -144°,0.07
3,H18-N1-C2-O3 -173°; N1-C2-C4-C5 -179°; C4-C5-C6-C7 -169°; C9-C10-C11-C12 144°,0.10
4,H18-N1-C2-O3 -10°; N1-C2-C4-C5 21°; C4-C5-C6-C7 175°; C9-C10-C11-C12 -39°,1.56

NC(=O)/C=C/c1cccc(C2CCC2)c1

conformer,shape,ΔE (kcal/mol)
1,H16-N1-C2-O3 -7°; N1-C2-C4-C5 -178°; C4-C5-C6-C7 8°; C9-C10-C11-C12 130°,0.00
2,H16-N1-C2-O3 6°; N1-C2-C4-C5 -180°; C4-C5-C6-C7 -3°; C9-C10-C11-C12 53°,0.05
3,H16-N1-C2-O3 172°; N1-C2-C4-C5 179°; C4-C5-C6-C7 174°; C9-C10-C11-C12 -150°,0.13
4,H16-N1-C2-O3 4°; N1-C2-C4-C5 180°; C4-C5-C6-C7 -1°; C9-C10-C11-C12 33°,0.13

NC(=O)/C=C\c1cccc(C2CCC2)c1

conformer,shape,ΔE (kcal/mol)
1,H16-N1-C2-O3 -11°; N1-C2-C4-C5 -56°; C4-C5-C6-C7 143°; C9-C10-C11-C12 -130°,0.00
2,H16-N1-C2-O3 -167°; N1-C2-C4-C5 -51°; C4-C5-C6-C7 142°; C9-C10-C11-C12 -149°,0.39
3,H16-N1-C2-O3 12°; N1-C2-C4-C5 47°; C4-C5-C6-C7 -140°; C9-C10-C11-C12 55°,0.42
4,H16-N1-C2-O3 -12°; N1-C2-C4-C5 -51°; C4-C5-C6-C7 142°; C9-C10-C11-C12 141°,0.51
5,H16-N1-C2-O3 12°; N1-C2-C4-C5 45°; C4-C5-C6-C7 41°; C9-C10-C11-C12 143°,0.72

NC(=O)/C=C/c1cccc(S)c1

conformer,shape,ΔE (kcal/mol)
1,H13-N1-C2-O3 6°; N1-C2-C4-C5 179°; C4-C5-C6-C7 176°; C9-C10-S11-H20 1°,0.00
2,H13-N1-C2-O3 -171°; N1-C2-C4-C5 -179°; C4-C5-C6-C7 7°; C9-C10-S11-H20 -177°,0.02
3,H13-N1-C2-O3 -171°; N1-C2-C4-C5 -179°; C4-C5-C6-C7 6°; C9-C10-S11-H20 -3°,0.12
4,H13-N1-C2-O3 171°; N1-C2-C4-C5 179°; C4-C5-C6-C7 171°; C9-C10-S11-H20 179°,0.12
5,H13-N1-C2-O3 -157°; N1-C2-C4-C5 22°; C4-C5-C6-C7 6°; C9-C10-S11-H20 3°,1.47